# Computed bond strengths (gas phase, 298.15 K, some bonds left out, ±2 kJ/mol)

## C=CC(NC=CN)C(=O)OC

bond: radicals formed | bond dissociation enthalpy (kJ/mol)
C-H: [CH]=CC(NC=CN)C(=O)OC + hydrogen atom, [H] | 465
C-H: C=[C]C(NC=CN)C(=O)OC + hydrogen atom, [H] | 454
C-H: C=CC(N[C]=CN)C(=O)OC + hydrogen atom, [H] | 445
C-H: C=CC(NC=[C]N)C(=O)OC + hydrogen atom, [H] | 441
C-H: [CH2]OC(=O)C(C=C)NC=CN + hydrogen atom, [H] | 417
C-N: [CH]=CNC(C=C)C(=O)OC + amino radical, [NH2] | 416
C-N: C=CC([NH])C(=O)OC + [CH]=CN | 413
C-O: C=CC([C]=O)NC=CN + methoxy radical, C[O] | 413
C-C: vinyl radical, [CH]=C + COC(=O)[CH]NC=CN | 323
N-H: C=CC(NC=C[NH])C(=O)OC + hydrogen atom, [H] | 319
N-H: C=CC([N]C=CN)C(=O)OC + hydrogen atom, [H] | 316
C-H: C=C[C](NC=CN)C(=O)OC + hydrogen atom, [H] | 304
C-C: C=C[CH]NC=CN + CO[C]=O | 289
C-N: C=C[CH]C(=O)OC + [NH]C=CN | 167

## C=CC(NC=CNC(C)=O)B(O)O

B-O: C=CC([B]O)NC=CNC(C)=O + hydroxyl radical, [OH] | 639
C-H: [CH]=CC(NC=CNC(C)=O)B(O)O + hydrogen atom, [H] | 472
C-H: C=CC(NC=[C]NC(C)=O)B(O)O + hydrogen atom, [H] | 471
C-N: [CH]=CNC(C=C)B(O)O + CC([NH])=O | 468
C-H: C=[C]C(NC=CNC(C)=O)B(O)O + hydrogen atom, [H] | 462
C-H: C=CC(N[C]=CNC(C)=O)B(O)O + hydrogen atom, [H] | 440
C-N: C=CC([NH])B(O)O + [CH]=CNC(C)=O | 418
C-H: [CH2]C(=O)NC=CNC(C=C)B(O)O + hydrogen atom, [H] | 412
C-C: C=CC(NC=CN[C]=O)B(O)O + methyl radical, [CH3] | 382
C-C: vinyl radical, [CH]=C + CC(=O)NC=CN[CH]B(O)O | 347
N-H: C=CC(NC=C[N]C(C)=O)B(O)O + hydrogen atom, [H] | 346
C-B: C=C[CH]NC=CNC(C)=O + O[B]O | 338
N-H: C=CC([N]C=CNC(C)=O)B(O)O + hydrogen atom, [H] | 326
C-H: C=C[C](NC=CNC(C)=O)B(O)O + hydrogen atom, [H] | 312
C-N: C=CC(NC=C[NH])B(O)O + acetyl radical, C[C]=O | 309
C-N: C=C[CH]B(O)O + CC(=O)NC=C[NH] | 188

## C=CC(NC=CNC(C)=O)C1CO1

C-H: [CH]=CC(NC=CNC(C)=O)C1CO1 + hydrogen atom, [H] | 480
C-H: C=CC(NC=[C]NC(C)=O)C1CO1 + hydrogen atom, [H] | 464
C-H: C=[C]C(NC=CNC(C)=O)C1CO1 + hydrogen atom, [H] | 464
C-N: [CH]=CNC(C=C)C1CO1 + CC([NH])=O | 461
C-H: C=CC(N[C]=CNC(C)=O)C1CO1 + hydrogen atom, [H] | 450
C-H: C=CC(NC=CNC(C)=O)[C]1CO1 + hydrogen atom, [H] | 449
C-H: C=CC(NC=CNC(C)=O)C1[CH]O1 + hydrogen atom, [H] | 449
C-H: [CH2]C(=O)NC=CNC(C=C)C1CO1 + hydrogen atom, [H] | 422
C-N: C=CC([NH])C1CO1 + [CH]=CNC(C)=O | 421
C-C: C=CC(NC=CN[C]=O)C1CO1 + methyl radical, [CH3] | 381
C-C: vinyl radical, [CH]=C + CC(=O)NC=CN[CH]C1CO1 | 377
N-H: C=CC(NC=C[N]C(C)=O)C1CO1 + hydrogen atom, [H] | 348
C-H: C=C[C](NC=CNC(C)=O)C1CO1 + hydrogen atom, [H] | 331
N-H: C=CC([N]C=CNC(C)=O)C1CO1 + hydrogen atom, [H] | 325
C-C: C=C[CH]NC=CNC(C)=O + [CH]1CO1 | 307
C-N: C=CC(NC=C[NH])C1CO1 + acetyl radical, C[C]=O | 306
C-N: C=C[CH]C1CO1 + CC(=O)NC=C[NH] | 196

## C=CC(NC=CNC(C)=O)[N+](=O)[O-]

C-H: [CH]=CC(NC=CNC(C)=O)[N+](=O)[O-] + hydrogen atom, [H] | 468
C-H: C=[C]C(NC=CNC(C)=O)[N+](=O)[O-] + hydrogen atom, [H] | 467
C-H: C=CC(NC=[C]NC(C)=O)[N+](=O)[O-] + hydrogen atom, [H] | 464
C-N: [CH]=CNC(C=C)[N+](=O)[O-] + CC([NH])=O | 457
C-H: C=CC(N[C]=CNC(C)=O)[N+](=O)[O-] + hydrogen atom, [H] | 452
C-N: C=CC([NH])[N+](=O)[O-] + [CH]=CNC(C)=O | 425
C-H: [CH2]C(=O)NC=CNC(C=C)[N+](=O)[O-] + hydrogen atom, [H] | 410
C-C: C=CC(NC=CN[C]=O)[N+](=O)[O-] + methyl radical, [CH3] | 375
N-H: C=CC(NC=C[N]C(C)=O)[N+](=O)[O-] + hydrogen atom, [H] | 355
C-C: vinyl radical, [CH]=C + CC(=O)NC=CN[CH][N+](=O)[O-] | 355
C-H: C=C[C](NC=CNC(C)=O)[N+](=O)[O-] + hydrogen atom, [H] | 333
N-H: C=CC([N]C=CNC(C)=O)[N+](=O)[O-] + hydrogen atom, [H] | 331
C-N: C=CC(NC=C[NH])[N+](=O)[O-] + acetyl radical, C[C]=O | 309
C-N: C=C[CH][N+](=O)[O-] + CC(=O)NC=C[NH] | 203
C-N: C=C[CH]NC=CNC(C)=O + O=[N+][O-] | 167